**Conformers of CC(C)(C)[C@H](OC(F)(F)F)[Si](C)(C)c1csnn1 (calculated, gas phase, atoms numbered as in the SMILES, hydrogens last, ±0.004 eV)**

| conformer | shape | energy above the lowest (eV) |
| --- | --- | --- |
| 1 | C1-C2-C5-O6 52°; C2-C5-O6-C7 119°; C5-O6-C7-F8 177°; C2-C5-Si11-C12 43°; C5-Si11-C14-C15 136° | 0.000 |
| 2 | C1-C2-C5-O6 68°; C2-C5-O6-C7 120°; C5-O6-C7-F8 -57°; C2-C5-Si11-C12 86°; C5-Si11-C14-C15 -119° | 0.001 |
| 3 | C1-C2-C5-O6 175°; C2-C5-O6-C7 120°; C5-O6-C7-F8 58°; C2-C5-Si11-C12 39°; C5-Si11-C14-C15 -72° | 0.014 |
| 4 | C1-C2-C5-O6 -65°; C2-C5-O6-C7 117°; C5-O6-C7-F8 178°; C2-C5-Si11-C12 -65°; C5-Si11-C14-C15 74° | 0.016 |